Reaction thermochemistry (calculated, isolated molecules, 298.15 K, ±4 kJ/mol)

| reaction | type | reaction enthalpy (kJ/mol) |
| --- | --- | --- |
| C=CC(O)CC(C=C)OC(F)(F)F + hydrogen chloride (Cl) ⇌ C=CC(CC(O)C(C)Cl)OC(F)(F)F | addition of hydrogen chloride to the C=C bond | -77 |
| C=CC(O)CC(C=C)OC(F)(F)F + water (O) ⇌ C=CC(CC(O)C(C)O)OC(F)(F)F | addition of water to the C=C bond | -59 |
| C=CC(O)CC(C=C)OC(F)(F)F + chlorine (ClCl) ⇌ C=CC(O)CC(Cl)(C=C)OC(F)(F)F + hydrogen chloride (Cl) | chlorination of a saturated carbon | -103 |
| C=CC(O)CC(C=C)OC(F)(F)F + hydrogen ([H][H]) ⇌ C=CC(CC(O)CC)OC(F)(F)F | hydrogenation of the C=C bond | -126 |
| C=CC(O)CC(C=C)OC(F)(F)F + methane (C) ⇌ C=CC(O)CC + C=CCOC(F)(F)F | exchange of groups with methane | 29 |
| C=CC(O)CC(C=C)OC(F)(F)F ⇌ C=CC(=O)CC(C=C)OC(F)(F)F + hydrogen ([H][H]) | loss of hydrogen from the alcohol | 60 |
| C=CC(O)CC(C=C)OC(F)(F)F + hydrogen bromide (Br) ⇌ C=CC(CC(O)C(C)Br)OC(F)(F)F | addition of hydrogen bromide to the C=C bond | -79 |
| C=CC(O)CC(C=C)OC(F)(F)F + 1,3-butadiene (C=CC=C) ⇌ C=CC(O)CC(OC(F)(F)F)C1CC=CCC1 | Diels-Alder reaction with 1,3-butadiene | -169 |
| C=CC(O)CC(C=C)c1ccc(C#N)cc1 + hydrogen chloride (Cl) ⇌ C=CC(O)CC(CCCl)c1ccc(C#N)cc1 | addition of hydrogen chloride to the C=C bond | -61 |
| C=CC(O)CC(C=C)c1ccc(C#N)cc1 + nitric acid (O[N+](=O)[O-]) ⇌ C=CC(O)CC(C=C)c1ccc(C#N)c([N+](=O)[O-])c1 + water (O) | nitration of the aromatic ring with nitric acid | -97 |
| C=CC(O)CC(C=C)c1ccc(C#N)cc1 ⇌ C=CC=CC(C=C)c1ccc(C#N)cc1 + water (O) | loss of water | 31 |
| C=CC(O)CC(C=C)c1ccc(C#N)cc1 + methane (C) ⇌ C=CCCC(O)C=C + Cc1ccc(C#N)cc1 | exchange of groups with methane | 18 |
| C=CC(O)CC(C=C)c1ccc(C#N)cc1 + 1,3-butadiene (C=CC=C) ⇌ C=CC(CC(O)C1CC=CCC1)c1ccc(C#N)cc1 | Diels-Alder reaction with 1,3-butadiene | -163 |
| C=CC(O)CC(C=C)c1ccc(C#N)cc1 + bromine (BrBr) ⇌ C=CC(O)CC(c1ccc(C#N)cc1)C(Br)CBr | addition of bromine to the C=C bond | -118 |
| C=CC(O)CC(C=C)c1ccc(C#N)cc1 + 1,3-butadiene (C=CC=C) ⇌ C=CC(O)CC(c1ccc(C#N)cc1)C1CC=CCC1 | Diels-Alder reaction with 1,3-butadiene | -161 |
| C=CC(O)CC(C=C)c1ccc(C#N)cc1 + hydrogen ([H][H]) ⇌ C=CC(O)CC(CC)c1ccc(C#N)cc1 | hydrogenation of the C=C bond | -116 |